Geometry and vibrations of O=C(Nc1cncnn1)[C@@H]1CCC[C@H]2Cc3cnnnc3[C@@H]21, C14H15N7O, computed (gas phase, Å, at the energy minimum)

Vibrational wavenumbers, cm⁻¹: 20, 30, 46, 76, 87, 112, 143, 171, 185, 220, 238, 257, 285, 326, 357, 362, 368, 395, 406, 454, 466, 496, 531, 539, 572, 634, 636, 663, 677, 701, 748, 780, 780, 803, 815, 848, 860, 864, 874, 898, 926, 931, 938, 943, 970, 991, 997, 1009, 1052, 1075, 1077, 1082, 1092, 1099, 1110, 1137, 1147, 1166, 1184, 1200, 1209, 1223, 1237, 1258, 1264, 1273, 1295, 1311, 1320, 1323, 1342, 1356, 1370, 1381, 1383, 1391, 1405, 1418, 1452, 1458, 1482, 1484, 1496, 1505, 1539, 1576, 1593, 1606, 1629, 1747, 2971, 3004, 3017, 3030, 3031, 3050, 3057, 3077, 3100, 3110, 3113, 3194, 3215, 3247, 3473
Zero-point energy: 184.2 kcal/mol
Entropy at 298.15 K (vibrations below 60 cm^-1 counted as 60): 553.1 J/(mol K)
Rotational constants (GHz): 0.399, 0.242, 0.172

37
O=C(Nc1cncnn1)[C@@H]1CCC[C@H]2Cc3cnnnc3[C@@H]21 C14H15N7O
N 0.683 1.504 -0.987
C 3.652 1.847 -3.613
O 1.741 1.201 1.004
H -0.213 1.512 -1.465
C -0.677 -1.286 2.790
H 1.049 -0.026 3.002
C -1.894 -2.545 -2.009
H -1.719 -1.320 3.127
H -0.688 -3.466 0.552
N -1.835 0.149 -1.785
H -1.622 1.424 2.887
H -1.931 -3.606 -2.215
H 0.395 -1.337 0.941
H -2.359 -0.101 1.146
H -0.116 0.150 4.302
C -0.016 0.026 3.224
N 4.074 1.687 -2.353
N -2.131 -1.748 -3.072
N 1.435 1.785 -3.110
H 3.407 1.443 -0.407
C -0.671 1.162 0.999
H -0.162 -2.132 3.246
C -0.601 1.262 2.531
C 3.127 1.571 -1.440
C -1.616 -0.618 -0.733
H -0.019 2.139 2.810
H 4.403 1.943 -4.383
H -1.278 1.983 0.609
H -2.247 -2.842 1.094
C -0.648 -1.375 1.277
C -1.316 -2.577 0.584
C 0.709 1.283 0.365
C 1.778 1.618 -1.836
N 2.392 1.903 -4.023
N -2.094 -0.444 -2.960
C -1.367 -0.159 0.674
C -1.623 -2.011 -0.776